Vibrations, calculated (isolated molecules, harmonic)

**C(/CO[C@@H]1CCCCO1)=N\c1ncnc2cc3cncnc3cc12, C17H17N5O2**

Frequencies (harmonic, cm-1): 12, 22, 31, 48, 63, 93, 112, 141, 166, 217, 230, 238, 240, 255, 284, 316, 348, 354, 374, 406, 426, 430, 461, 477, 497, 509, 542, 562, 581, 598, 612, 622, 643, 676, 712, 767, 797, 811, 826, 831, 858, 865, 880, 891, 910, 925, 930, 942, 954, 956, 982, 988, 1005, 1037, 1062, 1065, 1071, 1086, 1098, 1116, 1131, 1136, 1176, 1188, 1210, 1212, 1219, 1244, 1263, 1277, 1286, 1293, 1313, 1323, 1335, 1349, 1367, 1369, 1381, 1385, 1389, 1404, 1412, 1417, 1422, 1436, 1442, 1452, 1474, 1479, 1483, 1489, 1502, 1513, 1550, 1590, 1604, 1634, 1671, 1708, 2918, 2987, 3027, 3031, 3043, 3055, 3090, 3093, 3096, 3104, 3112, 3121, 3149, 3186, 3193, 3194, 3220
Zero-point energy: 862 kJ/mol
Entropy at 298.15 K (vibrations below 60 cm^-1 counted as 60): 592.5 J/(mol K)
Rotational constants (GHz): 0.669, 0.095, 0.085

**NC(=O)[C@H]1CC[C@@H](Cc2ccccc2)CC1, C14H19NO**

Frequencies (harmonic, cm-1): 27, 32, 39, 61, 81, 171, 194, 223, 269, 274, 304, 340, 357, 396, 411, 421, 440, 469, 516, 548, 561, 595, 629, 650, 708, 711, 758, 796, 810, 825, 840, 859, 887, 924, 938, 948, 957, 984, 986, 1003, 1019, 1050, 1060, 1076, 1085, 1101, 1108, 1117, 1125, 1171, 1181, 1182, 1198, 1211, 1236, 1263, 1289, 1304, 1310, 1330, 1335, 1347, 1357, 1369, 1377, 1388, 1394, 1405, 1422, 1480, 1486, 1489, 1494, 1497, 1507, 1533, 1626, 1632, 1654, 1760, 2986, 3012, 3014, 3023, 3028, 3035, 3041, 3064, 3072, 3077, 3090, 3102, 3164, 3172, 3184, 3193, 3206, 3602, 3739
Zero-point energy: 806 kJ/mol
Entropy at 298.15 K (vibrations below 60 cm^-1 counted as 60): 506.9 J/(mol K)
Rotational constants (GHz): 1.360, 0.241, 0.228

**NC(=O)[C@H]1CC[C@H](Cc2ccccc2)CC1, C14H19NO**

Frequencies (harmonic, cm-1): 21, 32, 43, 51, 88, 99, 153, 198, 211, 229, 254, 323, 341, 354, 411, 419, 455, 470, 501, 561, 585, 598, 629, 646, 711, 757, 763, 797, 804, 828, 850, 859, 912, 922, 928, 941, 986, 993, 1003, 1005, 1019, 1050, 1052, 1074, 1079, 1082, 1109, 1122, 1134, 1166, 1172, 1198, 1202, 1235, 1242, 1256, 1286, 1304, 1308, 1330, 1333, 1346, 1357, 1370, 1371, 1381, 1393, 1408, 1434, 1484, 1486, 1492, 1494, 1498, 1508, 1533, 1625, 1632, 1654, 1762, 2993, 3000, 3009, 3010, 3023, 3035, 3038, 3062, 3069, 3077, 3084, 3089, 3166, 3169, 3185, 3194, 3206, 3611, 3756
Zero-point energy: 804 kJ/mol
Entropy at 298.15 K (vibrations below 60 cm^-1 counted as 60): 519.5 J/(mol K)
Rotational constants (GHz): 1.378, 0.211, 0.206

**CC(=O)Nc1ccc2nc[nH]c2c1, C9H9N3O**

Frequencies (harmonic, cm-1): 35, 49, 67, 143, 177, 240, 309, 315, 358, 436, 444, 462, 513, 520, 605, 619, 644, 651, 666, 771, 787, 818, 842, 868, 889, 947, 954, 968, 971, 1023, 1057, 1102, 1144, 1174, 1221, 1267, 1276, 1314, 1334, 1380, 1403, 1414, 1475, 1483, 1498, 1526, 1553, 1566, 1642, 1679, 1755, 3053, 3127, 3167, 3168, 3212, 3250, 3254, 3641, 3680
Zero-point energy: 454 kJ/mol
Entropy at 298.15 K (vibrations below 60 cm^-1 counted as 60): 436.1 J/(mol K)
Rotational constants (GHz): 2.295, 0.446, 0.374

**FC(F)(F)Oc1cncnc1Cl, C5H2ClF3N2O**

Frequencies (harmonic, cm-1): 38, 65, 92, 152, 204, 294, 332, 400, 437, 461, 507, 540, 569, 634, 662, 695, 734, 783, 851, 935, 954, 1006, 1137, 1160, 1204, 1220, 1244, 1261, 1317, 1321, 1434, 1464, 1592, 1613, 3199, 3210
Zero-point energy: 202 kJ/mol
Entropy at 298.15 K (vibrations below 60 cm^-1 counted as 60): 415.1 J/(mol K)
Rotational constants (GHz): 1.274, 0.694, 0.496